Enthalpies of isomers (computed, isolated molecules, 298.15 K):

C14H23NO2S (±3 kJ/mol)

| isomer | enthalpy above the lowest of these (kJ/mol) |
| --- | --- |
| O/N=C/[C@@]12CCCS[C@H]1C[C@@H]1OCCC[C@H]1CC2 | 0 |
| O/N=C/[C@@H]1CCC[C@@]23CCC[C@@H]2OCS[C@H]3CC1 | 47 |

C14H11ClF3NO2 (±1.3 kJ/mol)

| isomer | enthalpy above the lowest of these (kJ/mol) |
| --- | --- |
| C#Cc1ccc(/C(N)=C(/O)Cl)c2c1CC[C@@H](C(F)(F)F)O2 | 0 |
| C#Cc1ccc(/C(N)=C(\O)Cl)c2c1CC[C@@H](C(F)(F)F)O2 | 0 |

C7H12O4S (±0.9 kJ/mol)

| isomer | enthalpy above the lowest of these (kJ/mol) |
| --- | --- |
| CC[C@@H]1C(=O)OC[C@H]1S(C)(=O)=O | 0 |
| CC[C@@H]1C(=O)OC[C@@H]1S(C)(=O)=O | 5 |

C8H10O2S (±0.9 kJ/mol)

| isomer | enthalpy above the lowest of these (kJ/mol) |
| --- | --- |
| C#C/C=C/[C@@H](OC=C)[S@](C)=O | 0 |
| C#C/C=C/[C@@H](OC=C)[S@@](C)=O | 0 |
| C#C/C=C\[C@@H](OC=C)[S@](C)=O | 0 |
| C#C/C=C\[C@@H](OC=C)[S@@](C)=O | 3 |

C18H21N3O2S (±4 kJ/mol)

| isomer | enthalpy above the lowest of these (kJ/mol) |
| --- | --- |
| CC(=O)Nc1ncnc2cccc(CC(=O)[C@@H]3CCCCCS3)c12 | 0 |
| O=C(Nc1ccc2cccnc2c1)[C@@]12CSCCO[C@H]1CCCN2 | 34 |
| O=C(O)[C@@H]1C[C@@H]2CCS[C@H]2[C@H](/C=C\Nc2cccc3[nH]ncc23)C1 | 37 |
| COC(=O)N(C[C@@H]1CC[C@H]1C)c1cccc(Sc2cnccn2)c1 | 147 |
| CCOC1(C(=O)c2cc(S)n(/C=N/c3ccccc3)n2)CCCC1 | 200 |

C7H13NOS (±0.8 kJ/mol)

| isomer | enthalpy above the lowest of these (kJ/mol) |
| --- | --- |
| CS/C=C/N(C)C[C@@H]1CO1 | 0 |
| CS/C=C\N(C)C[C@@H]1CO1 | 11 |

C6H7FO4 (±2 kJ/mol)

| isomer | enthalpy above the lowest of these (kJ/mol) |
| --- | --- |
| CC(=O)OC(=O)CCC(=O)F | 0 |
| CC(=O)O[C@@H]1C[C@@H](F)OC1=O | 36 |
| C=C[C@@H](OC(=O)CF)C(=O)O | 119 |

C11H9NO2S (±3 kJ/mol)

| isomer | enthalpy above the lowest of these (kJ/mol) |
| --- | --- |
| O=C(O)c1csc(Cc2ccccc2)n1 | 0 |
| COC(=O)c1nc(-c2ccccc2)cs1 | 49 |
| N#Cc1ccc(C(=S)CCC(=O)O)cc1 | 61 |
| COC(=O)c1cccnc1-c1cccs1 | 79 |
| CC(=O)Oc1ccc(-c2ccncc2)s1 | 86 |
| N#Cc1ccc(CC(=O)SCC=O)cc1 | 105 |
| O=S(=O)(c1ccccc1)c1cccnc1 | 133 |
| N#Cc1ccc(COC(=S)CC=O)cc1 | 162 |
| C#Cc1ccc2c(S(C)(=O)=O)c[nH]c2c1 | 233 |
| C[S@@](=O)C(=C=O)Cc1ccc(C#N)cc1 | 242 |
| CSc1ccc2cccc([N+](=O)[O-])c2c1 | 301 |
| O=[N+]([O-])[C@@H](c1ccccc1)c1cccs1 | 340 |